## Conformers (computed, isolated molecules, atoms numbered as in the SMILES, hydrogens last, from a machine-learned potential, ±0.004 eV)

### CP(C)C1(Nc2cccc(NO)n2)CCCC1

| conformer | shape | ΔE (eV) |
| --- | --- | --- |
| 1 | C1-P2-C4-N5 174°; P2-C4-N5-C6 84°; C4-N5-C6-C7 -35°; C9-C10-N11-O12 30°; C10-N11-O12-H29 -124° | 0.000 |
| 2 | C1-P2-C4-N5 173°; P2-C4-N5-C6 71°; C4-N5-C6-C7 -7°; C9-C10-N11-O12 31°; C10-N11-O12-H29 -123° | 0.010 |
| 3 | C1-P2-C4-N5 -67°; P2-C4-N5-C6 -166°; C4-N5-C6-C7 165°; C9-C10-N11-O12 28°; C10-N11-O12-H29 -123° | 0.041 |
| 4 | C1-P2-C4-N5 -71°; P2-C4-N5-C6 -77°; C4-N5-C6-C7 19°; C9-C10-N11-O12 168°; C10-N11-O12-H29 7°; hydrogen bond O12-H···N13 1.89 Å | 0.042 |

### COC(=O)CC(=O)c1cccc(C(N)=O)c1

| conformer | shape | ΔE (eV) |
| --- | --- | --- |
| 1 | C1-O2-C3-O4 1°; O2-C3-C5-C6 66°; C3-C5-C6-O7 -122°; C5-C6-C8-C9 -169°; C11-C12-C13-N14 162° | 0.000 |
| 2 | C1-O2-C3-O4 1°; O2-C3-C5-C6 51°; C3-C5-C6-O7 -121°; C5-C6-C8-C9 9°; C11-C12-C13-N14 165° | 0.055 |
| 3 | C1-O2-C3-O4 -4°; O2-C3-C5-C6 -84°; C3-C5-C6-O7 2°; C5-C6-C8-C9 -1°; C11-C12-C13-N14 -165° | 0.077 |
| 4 | C1-O2-C3-O4 4°; O2-C3-C5-C6 84°; C3-C5-C6-O7 -1°; C5-C6-C8-C9 -179°; C11-C12-C13-N14 -17° | 0.083 |
| 5 | C1-O2-C3-O4 1°; O2-C3-C5-C6 175°; C3-C5-C6-O7 -104°; C5-C6-C8-C9 -1°; C11-C12-C13-N14 -165° | 0.090 |

### C=CC/C=C/[C@H](OC=C)S(C)(=O)=O

| conformer | shape | ΔE (eV) |
| --- | --- | --- |
| 1 | C1-C2-C3-C4 7°; C2-C3-C4-C5 -118°; C4-C5-C6-O7 -3°; C5-C6-O7-C8 157°; C6-O7-C8-C9 180° | 0.000 |
| 2 | C1-C2-C3-C4 -115°; C2-C3-C4-C5 9°; C4-C5-C6-O7 -1°; C5-C6-O7-C8 155°; C6-O7-C8-C9 -175° | 0.009 |
| 3 | C1-C2-C3-C4 6°; C2-C3-C4-C5 -117°; C4-C5-C6-O7 -3°; C5-C6-O7-C8 143°; C6-O7-C8-C9 16° | 0.030 |
| 4 | C1-C2-C3-C4 117°; C2-C3-C4-C5 -117°; C4-C5-C6-O7 1°; C5-C6-O7-C8 143°; C6-O7-C8-C9 16° | 0.039 |
| 5 | C1-C2-C3-C4 117°; C2-C3-C4-C5 117°; C4-C5-C6-O7 -1°; C5-C6-O7-C8 143°; C6-O7-C8-C9 16° | 0.039 |

### C[C@H](c1ncc(NO)c(P(C)C)n1)c1nc(F)nn1C(F)(F)F

| conformer | shape | ΔE (eV) |
| --- | --- | --- |
| 1 | C1-C2-C3-N4 71°; C5-C6-N7-O8 -26°; C6-N7-O8-H30 126°; C6-C9-P10-C11 -178°; C1-C2-C14-N15 11° | 0.000 |
| 2 | C1-C2-C3-N4 73°; C5-C6-N7-O8 27°; C6-N7-O8-H30 -126°; C6-C9-P10-C11 -81°; C1-C2-C14-N15 11° | 0.008 |
| 3 | C1-C2-C3-N4 -103°; C5-C6-N7-O8 25°; C6-N7-O8-H30 -125°; C6-C9-P10-C11 -80°; C1-C2-C14-N15 8° | 0.061 |
| 4 | C1-C2-C3-N4 -104°; C5-C6-N7-O8 -25°; C6-N7-O8-H30 125°; C6-C9-P10-C11 -178°; C1-C2-C14-N15 8° | 0.064 |

### C=Cc1ccc(C(F)(F)F)[nH]1

| conformer | shape | ΔE (eV) |
| --- | --- | --- |
| 1 | C1-C2-C3-C4 -179°; C5-C6-C7-F8 176° | 0.000 |
| 2 | C1-C2-C3-C4 0°; C5-C6-C7-F8 179° | 0.037 |

### C#CCSSCC(C)(C)C

| conformer | shape | ΔE (eV) |
| --- | --- | --- |
| 1 | C2-C3-S4-S5 68°; C3-S4-S5-C6 -93°; S4-S5-C6-C7 -93°; S5-C6-C7-C8 61° | 0.000 |
| 2 | C2-C3-S4-S5 -68°; C3-S4-S5-C6 92°; S4-S5-C6-C7 -163°; S5-C6-C7-C8 -58° | 0.020 |
| 3 | C2-C3-S4-S5 180°; C3-S4-S5-C6 89°; S4-S5-C6-C7 92°; S5-C6-C7-C8 -180° | 0.034 |
| 4 | C2-C3-S4-S5 63°; C3-S4-S5-C6 88°; S4-S5-C6-C7 93°; S5-C6-C7-C8 61° | 0.047 |
| 5 | C2-C3-S4-S5 -178°; C3-S4-S5-C6 86°; S4-S5-C6-C7 -180°; S5-C6-C7-C8 -180° | 0.055 |